A distorted molecule: computed positions (Å), displacements from the relaxed shape (Å), forces (kJ/mol/Å, ±0.9) and work on the way back, half of force times distance (kJ/mol); atoms in the order of the SMILES, hydrogens last

# N[C@@H](Cc1ccco1)C(F)(F)F

atom x y z dx dy dz Fx Fy Fz work
N1 0.851 -1.130 -1.470 0.153 0.015 -0.087 -424.4 -82.8 -14.8 32.4
C2 -0.519 -0.495 -1.098 0.046 -0.029 0.071 -514.8 -319.2 -329.8 18.9
C3 -0.483 0.730 -0.460 -0.159 -0.126 -0.019 377.0 849.8 381.7 87.1
C4 0.044 0.585 1.179 -0.157 -0.043 0.252 862.9 868.9 -1749.5 306.9
C5 1.490 1.000 1.303 0.075 0.187 -0.202 -1095.3 -467.2 876.9 173.3
C6 1.195 0.361 2.842 -0.101 0.011 -0.016 897.4 246.3 -93.4 43.2
C7 0.062 -0.220 2.851 0.040 -0.135 -0.140 -295.1 -386.4 1022.3 51.4
O8 -0.670 -0.108 1.801 -0.006 -0.182 -0.025 -611.2 -384.0 345.0 -32.5
C9 -1.412 -0.173 -2.407 -0.205 0.038 0.110 588.7 -177.0 -718.3 103.2
F10 -1.378 -1.410 -3.313 -0.043 -0.056 -0.106 -137.7 114.6 282.5 15.2
F11 -0.512 0.488 -3.300 0.002 -0.149 -0.025 -55.6 66.3 164.0 7.0
F12 -2.515 0.452 -2.657 -0.079 0.152 -0.291 -76.1 -62.3 201.4 31.0
H13 1.309 -1.117 -0.560 0.094 0.064 -0.046 11.9 -68.3 -13.4 1.3
H14 0.533 -2.124 -1.809 -0.020 -0.028 -0.114 133.9 214.6 112.8 10.8
H15 -1.498 -1.062 -0.687 -0.197 -0.013 -0.083 267.6 -31.0 46.3 28.1
H16 -1.261 1.647 -0.425 -0.005 0.228 -0.033 71.1 -290.2 -52.3 32.4
H17 0.461 1.473 -1.093 0.057 0.035 -0.090 -232.3 -223.8 198.5 19.5
H18 2.280 1.085 0.723 -0.002 -0.150 -0.306 308.8 80.9 -258.0 -33.1
H19 2.063 0.307 3.616 0.010 -0.037 -0.004 -219.5 10.0 -112.6 1.1
H20 -0.496 -0.546 3.885 0.037 -0.037 0.078 142.5 40.9 -289.6 9.4

Sum of the work: 906.7 kJ/mol. Energy above the relaxed shape: 983.2 kJ/mol